Bond dissociation enthalpies (computed, isolated molecules, 298.15 K, ±1.8 kJ/mol)

CCC=NC[SiH3]

{"bond": "C-N", "radicals_formed": "CCC=[N] + [CH2][SiH3]", "bond_dissociation_enthalpy_kj_per_mol": 296}
{"bond": "C-Si", "radicals_formed": "[CH2]N=CCC + [SiH3]", "bond_dissociation_enthalpy_kj_per_mol": 306}
{"bond": "C-C", "radicals_formed": "[CH3] + [CH2]C=NC[SiH3]", "bond_dissociation_enthalpy_kj_per_mol": 324}
{"bond": "C-H", "radicals_formed": "C[CH]C=NC[SiH3] + [H]", "bond_dissociation_enthalpy_kj_per_mol": 359}
{"bond": "C-H", "radicals_formed": "CCC=N[CH][SiH3] + [H]", "bond_dissociation_enthalpy_kj_per_mol": 366}
{"bond": "C-C", "radicals_formed": "[CH2]C + [CH]=NC[SiH3]", "bond_dissociation_enthalpy_kj_per_mol": 375}
{"bond": "Si-H", "radicals_formed": "CCC=NC[SiH2] + [H]", "bond_dissociation_enthalpy_kj_per_mol": 387}
{"bond": "C-H", "radicals_formed": "CC[C]=NC[SiH3] + [H]", "bond_dissociation_enthalpy_kj_per_mol": 405}
{"bond": "C-H", "radicals_formed": "[CH2]CC=NC[SiH3] + [H]", "bond_dissociation_enthalpy_kj_per_mol": 426}

CCCN=CC1CC1

{"bond": "C-N", "radicals_formed": "[CH2]CC + [N]=CC1CC1", "bond_dissociation_enthalpy_kj_per_mol": 319}
{"bond": "C-C", "radicals_formed": "[CH2]C + [CH2]N=CC1CC1", "bond_dissociation_enthalpy_kj_per_mol": 321}
{"bond": "C-H", "radicals_formed": "CC[CH]N=CC1CC1 + [H]", "bond_dissociation_enthalpy_kj_per_mol": 359}
{"bond": "C-C", "radicals_formed": "[CH3] + [CH2]CN=CC1CC1", "bond_dissociation_enthalpy_kj_per_mol": 377}
{"bond": "C-H", "radicals_formed": "CCCN=[C]C1CC1 + [H]", "bond_dissociation_enthalpy_kj_per_mol": 405}
{"bond": "C-H", "radicals_formed": "C[CH]CN=CC1CC1 + [H]", "bond_dissociation_enthalpy_kj_per_mol": 416}
{"bond": "C-H", "radicals_formed": "CCCN=C[C]1CC1 + [H]", "bond_dissociation_enthalpy_kj_per_mol": 419}
{"bond": "C-C", "radicals_formed": "[CH]=NCCC + [CH]1CC1", "bond_dissociation_enthalpy_kj_per_mol": 420}
{"bond": "C-H", "radicals_formed": "[CH2]CCN=CC1CC1 + [H]", "bond_dissociation_enthalpy_kj_per_mol": 424}
{"bond": "C-H", "radicals_formed": "CCCN=CC1[CH]C1 + [H]", "bond_dissociation_enthalpy_kj_per_mol": 456}